Vibrations of O=C1N[C@@H](B(O)O)[C@H]1CO, C4H8BNO4, calculated (isolated molecules, harmonic)

Frequencies (harmonic, cm-1): 61, 76, 152, 175, 201, 219, 297, 347, 379, 397, 427, 479, 555, 602, 629, 688, 751, 788, 807, 902, 958, 1007, 1034, 1040, 1054, 1135, 1164, 1177, 1202, 1250, 1252, 1288, 1303, 1352, 1376, 1434, 1446, 1458, 1526, 1841, 3022, 3022, 3086, 3110, 3621, 3650, 3847, 3851
Zero-point energy: 87.8 kcal/mol
Entropy at 298.15 K (vibrations below 60 cm^-1 counted as 60): 408.7 J/(mol K)
Rotational constants (GHz): 1.670, 1.206, 0.769